## Molecules in contact (computed, gas phase, best geometry found, against the relaxed molecules far apart, machine-learned potential, ±0.4 kJ/mol)

pair: energy gained on contact (kJ/mol); closest contact
C#COC with dimethyl sulfide, CSC: 16.9; C···H 2.71 Å
N/N=C/Cl with hydrogen sulfide, S: 17.6; N···H 2.37 Å
OCCC(O)O with bromomethane, CBr: 20.7; H···H 2.52 Å
methylammonium, C[NH3+] with methylamine, CN: 106.1; H···N 1.61 Å